**Reaction enthalpies from bond strengths (computed, isolated molecules, 298.15 K, bond dissociation enthalpies in kJ/mol, ±2 kJ/mol)**

CC(=O)CCC(O)C(O)CF + C → CC(=O)CCC(O)C(C)O + CF
Broken: C-C in CC(=O)CCC(O)C(O)CF 368, C-H in C 438
Formed: C-C in CC(=O)CCC(O)C(C)O 363, C-H in CF 423
ΔH = 806 - 786 = 20 kJ/mol